A distorted molecule: calculated positions (Å), relaxed positions (Å), forces (eV/Å, ±0.009) and work on the way back, half of force times distance (eV); atoms in the order of the SMILES, hydrogens last

O=C(S)CCc1ccccc1

{"atoms": ["O", "C", "S", "C", "C", "C", "C", "C", "C", "C", "C", "H", "H", "H", "H", "H", "H", "H", "H", "H", "H"],
 "positions": [[1.46, 2.394, 0.892], [1.536, 1.246, 1.438], [1.088, 0.953, 3.18], [1.978, -0.035, 0.794], [1.524, -0.027, -0.65], [-0.003, -0.342, -0.826], [-0.853, 0.759, -0.895], [-2.243, 0.59, -0.984], [-2.69, -0.758, -0.842], [-1.799, -1.769, -0.737], [-0.428, -1.657, -0.728], [0.85, 2.237, 3.471], [3.117, 0.033, 0.809], [1.797, -0.928, 1.39], [1.748, 0.912, -1.157], [2.047, -0.842, -1.176], [-0.456, 1.764, -0.957], [-2.895, 1.387, -1.112], [-3.777, -0.927, -0.932], [-2.219, -2.823, -0.647], [0.16, -2.466, -0.607]],
 "relaxed_positions": [[1.431, 2.335, 0.979], [1.512, 1.252, 1.495], [1.089, 0.955, 3.201], [2.009, 0.013, 0.78], [1.536, -0.033, -0.673], [0.053, -0.275, -0.77], [-0.842, 0.787, -0.897], [-2.213, 0.555, -0.942], [-2.707, -0.741, -0.86], [-1.822, -1.808, -0.732], [-0.454, -1.572, -0.688], [0.831, 2.242, 3.462], [3.1, 0.055, 0.827], [1.693, -0.879, 1.322], [1.797, 0.906, -1.157], [2.072, -0.832, -1.184], [-0.459, 1.798, -0.955], [-2.894, 1.389, -1.045], [-3.771, -0.921, -0.898], [-2.198, -2.82, -0.672], [0.232, -2.406, -0.594]],
 "forces": [[0.394, -4.39, 1.872], [-0.822, 3.594, -0.052], [0.205, 0.358, -0.804], [2.048, 1.132, -0.437], [-1.205, -1.681, -1.233], [2.893, 0.925, 1.02], [-1.195, 0.164, -0.637], [1.862, -2.986, 0.738], [-1.616, 2.774, -0.891], [-0.966, -4.168, 0.384], [-2.483, 3.796, -0.365], [0.005, 0.009, -0.046], [-1.145, 0.05, -0.095], [-0.632, 0.118, -0.164], [0.162, -0.064, 0.331], [0.034, 0.384, 0.079], [0.251, -0.123, 0.074], [-1.06, 1.248, -0.136], [0.769, -0.209, 0.26], [0.451, 1.409, -0.138], [2.051, -2.343, 0.241]],
 "work": [[0.205], [0.019], [-0.008], [0.062], [0.012], [0.141], [-0.004], [0.096], [0.045], [0.093], [0.186], [0.0], [0.009], [0.041], [0.004], [0.002], [-0.002], [-0.004], [0.006], [0.009], [0.005]]}

Sum of the work: 0.919 eV. Energy above the relaxed shape: 0.928 eV